**Effects of one substituent (calculated, isolated molecules, 298.15 K, machine-learned potential, ±3 kJ/mol)**

Bond dissociation enthalpy

{"substituent": "dihydroxyboryl", "molecule": "OB(O)C(F)CC1CC1", "product": "OB(O)[C](F)CC1CC1 + [H]", "bond_dissociation_enthalpy_kj_per_mol": 379.2}
{"substituent": "trimethylsilyl", "molecule": "C[Si](C)(C)C(F)CC1CC1", "product": "C[Si](C)(C)[C](F)CC1CC1 + [H]", "bond_dissociation_enthalpy_kj_per_mol": 387.5}
{"substituent": "silyl", "molecule": "FC([SiH3])CC1CC1", "product": "F[C]([SiH3])CC1CC1 + [H]", "bond_dissociation_enthalpy_kj_per_mol": 388.3}
{"substituent": "methyl", "molecule": "CC(F)CC1CC1", "product": "C[C](F)CC1CC1 + [H]", "bond_dissociation_enthalpy_kj_per_mol": 412.1}
{"substituent": "H", "molecule": "FCCC1CC1", "product": "F[CH]CC1CC1 + [H]", "bond_dissociation_enthalpy_kj_per_mol": 417.1}
{"substituent": "trifluoromethoxy", "molecule": "FC(CC1CC1)OC(F)(F)F", "product": "F[C](CC1CC1)OC(F)(F)F + [H]", "bond_dissociation_enthalpy_kj_per_mol": 426.4}

{"substituent": "H", "molecule": "CN(C)CNC(=O)c1ccccc1", "product": "CN(C)CNC(=O)c1[c]cccc1 + [H]", "bond_dissociation_enthalpy_kj_per_mol": 462.5}
{"substituent": "acetyl", "molecule": "CC(=O)c1cccc(C(=O)NCN(C)C)c1", "product": "CC(=O)c1cc[c]c(C(=O)NCN(C)C)c1 + [H]", "bond_dissociation_enthalpy_kj_per_mol": 462.9}
{"substituent": "isopropyl", "molecule": "CC(C)c1cccc(C(=O)NCN(C)C)c1", "product": "CC(C)c1cc[c]c(C(=O)NCN(C)C)c1 + [H]", "bond_dissociation_enthalpy_kj_per_mol": 463.5}
{"substituent": "aminomethyl", "molecule": "CN(C)CNC(=O)c1cccc(CN)c1", "product": "CN(C)CNC(=O)c1[c]ccc(CN)c1 + [H]", "bond_dissociation_enthalpy_kj_per_mol": 463.6}
{"substituent": "hydroxymethyl", "molecule": "CN(C)CNC(=O)c1cccc(CO)c1", "product": "CN(C)CNC(=O)c1[c]ccc(CO)c1 + [H]", "bond_dissociation_enthalpy_kj_per_mol": 463.6}
{"substituent": "carbamoyl", "molecule": "CN(C)CNC(=O)c1cccc(C(N)=O)c1", "product": "CN(C)CNC(=O)c1[c]ccc(C(N)=O)c1 + [H]", "bond_dissociation_enthalpy_kj_per_mol": 464.3}
{"substituent": "cyclopropyl", "molecule": "CN(C)CNC(=O)c1cccc(C2CC2)c1", "product": "CN(C)CNC(=O)c1[c]ccc(C2CC2)c1 + [H]", "bond_dissociation_enthalpy_kj_per_mol": 464.5}
{"substituent": "carboxy", "molecule": "CN(C)CNC(=O)c1cccc(C(=O)O)c1", "product": "CN(C)CNC(=O)c1[c]ccc(C(=O)O)c1 + [H]", "bond_dissociation_enthalpy_kj_per_mol": 466.2}
{"substituent": "trifluoromethyl", "molecule": "CN(C)CNC(=O)c1cccc(C(F)(F)F)c1", "product": "CN(C)CNC(=O)c1[c]ccc(C(F)(F)F)c1 + [H]", "bond_dissociation_enthalpy_kj_per_mol": 466.4}
{"substituent": "cyano", "molecule": "CN(C)CNC(=O)c1cccc(C#N)c1", "product": "CN(C)CNC(=O)c1[c]ccc(C#N)c1 + [H]", "bond_dissociation_enthalpy_kj_per_mol": 466.5}
{"substituent": "bromo", "molecule": "CN(C)CNC(=O)c1cccc(Br)c1", "product": "CN(C)CNC(=O)c1[c]ccc(Br)c1 + [H]", "bond_dissociation_enthalpy_kj_per_mol": 466.5}
{"substituent": "acetamido", "molecule": "CC(=O)Nc1cccc(C(=O)NCN(C)C)c1", "product": "CC(=O)Nc1cc[c]c(C(=O)NCN(C)C)c1 + [H]", "bond_dissociation_enthalpy_kj_per_mol": 466.5}
{"substituent": "hydroxy", "molecule": "CN(C)CNC(=O)c1cccc(O)c1", "product": "CN(C)CNC(=O)c1[c]ccc(O)c1 + [H]", "bond_dissociation_enthalpy_kj_per_mol": 467.0}
{"substituent": "fluoro", "molecule": "CN(C)CNC(=O)c1cccc(F)c1", "product": "CN(C)CNC(=O)c1[c]ccc(F)c1 + [H]", "bond_dissociation_enthalpy_kj_per_mol": 467.2}
{"substituent": "methoxycarbonyl", "molecule": "COC(=O)c1cccc(C(=O)NCN(C)C)c1", "product": "COC(=O)c1cc[c]c(C(=O)NCN(C)C)c1 + [H]", "bond_dissociation_enthalpy_kj_per_mol": 467.5}
{"substituent": "amino", "molecule": "CN(C)CNC(=O)c1cccc(N)c1", "product": "CN(C)CNC(=O)c1[c]ccc(N)c1 + [H]", "bond_dissociation_enthalpy_kj_per_mol": 467.6}
{"substituent": "ethynyl", "molecule": "C#Cc1cccc(C(=O)NCN(C)C)c1", "product": "C#Cc1cc[c]c(C(=O)NCN(C)C)c1 + [H]", "bond_dissociation_enthalpy_kj_per_mol": 468.2}
{"substituent": "acetoxy", "molecule": "CC(=O)Oc1cccc(C(=O)NCN(C)C)c1", "product": "CC(=O)Oc1cc[c]c(C(=O)NCN(C)C)c1 + [H]", "bond_dissociation_enthalpy_kj_per_mol": 468.3}
{"substituent": "methylsulfonyl", "molecule": "CN(C)CNC(=O)c1cccc(S(C)(=O)=O)c1", "product": "CN(C)CNC(=O)c1[c]ccc(S(C)(=O)=O)c1 + [H]", "bond_dissociation_enthalpy_kj_per_mol": 468.7}
{"substituent": "nitro", "molecule": "CN(C)CNC(=O)c1cccc([N+](=O)[O-])c1", "product": "CN(C)CNC(=O)c1[c]ccc([N+](=O)[O-])c1 + [H]", "bond_dissociation_enthalpy_kj_per_mol": 469.5}

Imine formation with methylamine with CN

{"substituent": "bromo", "molecule": "COP(=O)(OC)OCC(=O)CBr", "product": "CN=C(CBr)COP(=O)(OC)OC + O", "reaction_enthalpy_kj_per_mol": -10.2}
{"substituent": "mercapto", "molecule": "COP(=O)(OC)OCC(=O)CS", "product": "CN=C(CS)COP(=O)(OC)OC + O", "reaction_enthalpy_kj_per_mol": -7.8}
{"substituent": "phenyl", "molecule": "COP(=O)(OC)OCC(=O)Cc1ccccc1", "product": "CN=C(COP(=O)(OC)OC)Cc1ccccc1 + O", "reaction_enthalpy_kj_per_mol": -6.8}
{"substituent": "H", "molecule": "COP(=O)(OC)OCC(C)=O", "product": "CN=C(C)COP(=O)(OC)OC + O", "reaction_enthalpy_kj_per_mol": -4.5}
{"substituent": "methylthio", "molecule": "COP(=O)(OC)OCC(=O)CSC", "product": "CN=C(COP(=O)(OC)OC)CSC + O", "reaction_enthalpy_kj_per_mol": -4.1}
{"substituent": "ethynyl", "molecule": "C#CCC(=O)COP(=O)(OC)OC", "product": "C#CCC(COP(=O)(OC)OC)=NC + O", "reaction_enthalpy_kj_per_mol": -2.9}
{"substituent": "hydroxymethyl", "molecule": "COP(=O)(OC)OCC(=O)CCO", "product": "CN=C(CCO)COP(=O)(OC)OC + O", "reaction_enthalpy_kj_per_mol": 5.5}